A relaxed molecule, computed positions (bohr). Atoms in the order of the SMILES, hydrogens last

atom x y z
C1 -0.622 -4.235 3.087
C2 1.513 -3.331 2.101
C3 1.807 -0.770 0.917
N4 -0.345 0.875 1.306
C5 -0.726 2.164 3.464
C6 -2.865 3.454 4.075
C7 -5.045 3.460 2.414
N8 -7.112 4.784 3.232
O9 -5.128 2.306 0.385
Si10 2.436 -0.983 -2.627
C11 -0.558 -1.985 -4.188
C12 4.991 -3.354 -3.184
C13 3.434 2.206 -3.739
H14 -2.328 -3.110 3.145
H15 -0.698 -6.117 3.871
H16 3.193 -4.509 2.082
H17 3.475 0.149 1.738
H18 -1.895 0.769 0.182
H19 0.857 2.160 4.765
H20 -2.930 4.463 5.845
H21 -6.917 6.069 4.611
H22 -8.492 5.054 1.961
H23 -0.277 -2.198 -6.221
H24 -2.067 -0.607 -3.914
H25 -1.207 -3.794 -3.445
H26 5.496 -3.411 -5.182
H27 4.390 -5.247 -2.634
H28 6.695 -2.890 -2.122
H29 5.176 2.810 -2.815
H30 1.978 3.606 -3.330
H31 3.766 2.211 -5.775

SMILES: C=C[C@H](N/C=C\C(N)=O)[Si](C)(C)C